Conformers (calculated, gas phase, atoms numbered as in the SMILES, hydrogens last, machine-learned potential, ±0.004 eV):

**O=S(=O)(Nc1ccncc1)[C@@H]1CC[C@@H]2CC[C@H]21**

{"conformer": "1", "shape": "O1-S2-N4-C5 -178°; S2-N4-C5-C6 -44°; O1-S2-C11-C12 -69°", "delta_e_ev": 0.000}
{"conformer": "2", "shape": "O1-S2-N4-C5 170°; S2-N4-C5-C6 38°; O1-S2-C11-C12 64°", "delta_e_ev": 0.011}
{"conformer": "3", "shape": "O1-S2-N4-C5 58°; S2-N4-C5-C6 -33°; O1-S2-C11-C12 -175°", "delta_e_ev": 0.035}

**O=S(=O)(Nc1ccncc1)[C@@H]1CC[C@H]2CC[C@H]21**

{"conformer": "1", "shape": "O1-S2-N4-C5 174°; S2-N4-C5-C6 28°; O1-S2-C11-C12 74°", "delta_e_ev": 0.000}
{"conformer": "2", "shape": "O1-S2-N4-C5 58°; S2-N4-C5-C6 151°; O1-S2-C11-C12 -179°", "delta_e_ev": 0.013}
{"conformer": "3", "shape": "O1-S2-N4-C5 59°; S2-N4-C5-C6 147°; O1-S2-C11-C12 -173°", "delta_e_ev": 0.072}
{"conformer": "4", "shape": "O1-S2-N4-C5 47°; S2-N4-C5-C6 -33°; O1-S2-C11-C12 67°", "delta_e_ev": 0.094}
{"conformer": "5", "shape": "O1-S2-N4-C5 -177°; S2-N4-C5-C6 134°; O1-S2-C11-C12 -60°", "delta_e_ev": 0.103}

**O=S(=O)(Nc1ccncc1)[C@@H]1CCC[C@@]2(Cl)[C@H](CO)CC[C@H]12**

{"conformer": "1", "shape": "O1-S2-N4-C5 164°; S2-N4-C5-C6 158°; O1-S2-C11-C12 164°; C15-C17-C18-O19 55°; C17-C18-O19-H38 -85°; S2 on C11 axial; Cl16 on C15 axial; C17 on C15 equatorial; C21 on C22 equatorial", "delta_e_ev": 0.000}
{"conformer": "2", "shape": "O1-S2-N4-C5 165°; S2-N4-C5-C6 -23°; O1-S2-C11-C12 167°; C15-C17-C18-O19 174°; C17-C18-O19-H38 -68°; S2 on C11 axial; Cl16 on C15 axial; C17 on C15 equatorial; C21 on C22 equatorial", "delta_e_ev": 0.057}
{"conformer": "3", "shape": "O1-S2-N4-C5 -45°; S2-N4-C5-C6 -166°; O1-S2-C11-C12 -83°; C15-C17-C18-O19 54°; C17-C18-O19-H38 -81°; S2 on C11 axial; Cl16 on C15 axial; C17 on C15 equatorial; C21 on C22 equatorial", "delta_e_ev": 0.063}
{"conformer": "4", "shape": "O1-S2-N4-C5 54°; S2-N4-C5-C6 158°; O1-S2-C11-C12 170°; C15-C17-C18-O19 175°; C17-C18-O19-H38 -67°; S2 on C11 axial; Cl16 on C15 axial; C17 on C15 equatorial; C21 on C22 equatorial", "delta_e_ev": 0.077}
{"conformer": "5", "shape": "O1-S2-N4-C5 -173°; S2-N4-C5-C6 146°; O1-S2-C11-C12 57°; C15-C17-C18-O19 63°; C17-C18-O19-H38 -175°", "delta_e_ev": 0.145}

**O=S(=O)(Nc1ccncc1)[C@@H]1CCC[C@]2(Cl)[C@@H](CO)CC[C@@H]12**

{"conformer": "1", "shape": "O1-S2-N4-C5 -171°; S2-N4-C5-C6 -29°; O1-S2-C11-C12 58°; C15-C17-C18-O19 -65°; C17-C18-O19-H38 177°; S2 on C11 equatorial; Cl16 on C15 axial; C17 on C15 equatorial; C21 on C22 equatorial", "delta_e_ev": 0.000}
{"conformer": "2", "shape": "O1-S2-N4-C5 49°; S2-N4-C5-C6 143°; O1-S2-C11-C12 -36°; C15-C17-C18-O19 -65°; C17-C18-O19-H38 178°; S2 on C11 equatorial; Cl16 on C15 axial; C17 on C15 equatorial; C21 on C22 equatorial", "delta_e_ev": 0.070}
{"conformer": "3", "shape": "O1-S2-N4-C5 179°; S2-N4-C5-C6 48°; O1-S2-C11-C12 -55°; C15-C17-C18-O19 82°; C17-C18-O19-H38 -60°; S2 on C11 equatorial; Cl16 on C15 axial; C17 on C15 equatorial; C21 on C22 equatorial", "delta_e_ev": 0.093}
{"conformer": "4", "shape": "O1-S2-N4-C5 -165°; S2-N4-C5-C6 -164°; O1-S2-C11-C12 -167°; C15-C17-C18-O19 83°; C17-C18-O19-H38 -61°; S2 on C11 equatorial; Cl16 on C15 axial; C17 on C15 equatorial; C21 on C22 equatorial", "delta_e_ev": 0.094}
{"conformer": "5", "shape": "O1-S2-N4-C5 -168°; S2-N4-C5-C6 26°; O1-S2-C11-C12 -166°; C15-C17-C18-O19 83°; C17-C18-O19-H38 -61°; S2 on C11 equatorial; Cl16 on C15 axial; C17 on C15 equatorial; C21 on C22 equatorial", "delta_e_ev": 0.094}

**O=S(=O)(Nc1ccncc1)[C@@H]1CCC[C@]2(Cl)[C@@H](CO)CC[C@H]12**

{"conformer": "1", "shape": "O1-S2-N4-C5 -60°; S2-N4-C5-C6 -143°; O1-S2-C11-C12 -69°; C15-C17-C18-O19 65°; C17-C18-O19-H38 -168°; S2 on C11 equatorial; Cl16 on C15 axial; C17 on C15 equatorial; C21 on C22 axial", "delta_e_ev": 0.000}
{"conformer": "2", "shape": "O1-S2-N4-C5 50°; S2-N4-C5-C6 -47°; O1-S2-C11-C12 79°; C15-C17-C18-O19 66°; C17-C18-O19-H38 176°; S2 on C11 equatorial; Cl16 on C15 axial; C17 on C15 equatorial; C21 on C22 axial", "delta_e_ev": 0.003}
{"conformer": "3", "shape": "O1-S2-N4-C5 169°; S2-N4-C5-C6 -145°; O1-S2-C11-C12 67°; C15-C17-C18-O19 -79°; C17-C18-O19-H38 70°; S2 on C11 equatorial; Cl16 on C15 axial; C17 on C15 equatorial; C21 on C22 axial", "delta_e_ev": 0.015}
{"conformer": "4", "shape": "O1-S2-N4-C5 47°; S2-N4-C5-C6 133°; O1-S2-C11-C12 71°; C15-C17-C18-O19 58°; C17-C18-O19-H38 87°; S2 on C11 equatorial; Cl16 on C15 axial; C17 on C15 equatorial; C21 on C22 axial", "delta_e_ev": 0.029}
{"conformer": "5", "shape": "O1-S2-N4-C5 -40°; S2-N4-C5-C6 31°; O1-S2-C11-C12 47°; C15-C17-C18-O19 61°; C17-C18-O19-H38 -79°; S2 on C11 equatorial; Cl16 on C15 axial; C17 on C15 equatorial; C21 on C22 axial", "delta_e_ev": 0.033}

**O=S(=O)(Nc1ccncc1)c1[nH]cc2ccccc12**

{"conformer": "1", "shape": "O1-S2-N4-C5 61°; S2-N4-C5-C6 124°; O1-S2-C11-N12 -19°", "delta_e_ev": 0.000}
{"conformer": "2", "shape": "O1-S2-N4-C5 166°; S2-N4-C5-C6 -113°; O1-S2-C11-N12 154°", "delta_e_ev": 0.001}
{"conformer": "3", "shape": "O1-S2-N4-C5 175°; S2-N4-C5-C6 67°; O1-S2-C11-N12 -13°", "delta_e_ev": 0.026}